Calculated positions (Å), a relaxed molecule. Atoms in no particular order

Positions:
C1 0.754 -0.307 0.477
H2 0.241 -2.728 1.306
C3 1.452 3.770 -1.031
H4 1.200 3.223 -1.939
O5 -3.122 -1.659 -0.634
H6 4.397 3.032 0.660
H7 0.226 1.501 -0.580
H8 1.539 -0.786 1.054
H9 -1.665 -4.083 1.054
C10 2.166 1.683 0.238
H11 3.925 4.571 -0.251
C12 2.477 3.028 -0.224
H13 -1.196 -0.521 -0.321
C14 -0.398 -0.977 0.247
H15 1.825 4.752 -1.312
C16 -3.996 -3.809 -0.113
C17 -2.936 -2.736 -0.095
H18 0.531 3.901 -0.464
C19 -0.595 -2.311 0.752
H20 -4.872 -3.453 -0.647
H21 -4.268 -4.080 0.908
C22 1.011 1.027 -0.003
C23 3.666 3.575 0.078
H24 -3.609 -4.708 -0.593
C25 -1.688 -3.094 0.612
H26 2.935 1.185 0.819

Bonds of each atom but hydrogen, with their lengths:
C1: H8 1.086, C14 1.352, C22 1.441
C3: H4 1.090, C12 1.501, H15 1.087, H18 1.089
O5: C17 1.219
C10: C12 1.456, C22 1.350, H26 1.085
C12: C3 1.501, C10 1.456, C23 1.343
C14: C1 1.352, H13 1.080, C19 1.440
C16: C17 1.508, H20 1.086, H21 1.091, H24 1.090
C17: O5 1.219, C16 1.508, C25 1.478
C19: H2 1.086, C14 1.440, C25 1.352
C22: C1 1.441, H7 1.083, C10 1.350
C23: H6 1.081, H11 1.080, C12 1.343
C25: H9 1.084, C17 1.478, C19 1.352

Double bonds: C1=C14, O5=C17, C10=C22, C12=C23, C19=C25

SMILES: C=C(C)/C=C/C=C/C=C\C(C)=O

Atoms in the order of the SMILES: C23, C12, C3, C10, C22, C1, C14, C19, C25, C17, C16, O5